**Isomers of C12H20N6O3S, calculated (gas phase, 298.15 K, machine-learned potential, ±1.3 kJ/mol)**

| isomer | relative enthalpy (kJ/mol) |
| --- | --- |
| CCCN[C@H](OC(=O)c1nnns1)C(=O)N[C@@H]1CCCCN1 | 0.0 |
| CCCN[C@H](OC(=O)c1nnns1)C(=O)N[C@H]1CCCCN1 | 8.5 |